Reaction energies (computed, isolated molecules, 298.15 K, machine-learned potential, ±3 kJ/mol)

reaction: reaction enthalpy (kJ/mol), Gibbs energy of reaction (kJ/mol)
Nc1nnccc1S + O[N+](=O)[O-] -> Nc1nncc([N+](=O)[O-])c1S + O: -102, -96
Nc1nnccc1S + O[N+](=O)[O-] -> Nc1nnc([N+](=O)[O-])cc1S + O: -111, -106
Nc1nnccc1S + ClCl -> Nc1nncc(Cl)c1S + Cl: -120, -118
Nc1nnccc1S + ClCl -> Nc1nnc(Cl)cc1S + Cl: -120, -118
Nc1nncnc1NO + ClCl -> Nc1nnc(Cl)nc1NO + Cl: -118, -116
Nc1nncnc1NO + O[N+](=O)[O-] -> Nc1nnc([N+](=O)[O-])nc1NO + O: -96, -90
Nc1nncnc1O + ClCl -> Nc1nnc(Cl)nc1O + Cl: -117, -115
Nc1nncnc1O + O[N+](=O)[O-] -> Nc1nnc([N+](=O)[O-])nc1O + O: -97, -92